Reaction enthalpies from bond strengths, computed (gas phase, 298.15 K, bond dissociation enthalpies in kJ/mol, ±2 kJ/mol)

CC(=O)Sc1cccc(Cl)c1 + ClCl (chlorine) -> Cl (hydrogen chloride) + O=C(CCl)Sc1cccc(Cl)c1
Broken: H-C in CC(=O)Sc1cccc(Cl)c1 407, Cl-Cl in ClCl (chlorine) 242
Formed: H-Cl in Cl (hydrogen chloride) 431, C-Cl in O=C(CCl)Sc1cccc(Cl)c1 313
ΔH = 649 - 744 = -95 kJ/mol

C=Cc1cc2ccc(C(F)(F)F)cc2o1 + F (hydrogen fluoride) -> C=Cc1cc2ccc(F)cc2o1 + FC(F)F (fluoroform)
Broken: C-C in C=Cc1cc2ccc(C(F)(F)F)cc2o1 464, F-H in F (hydrogen fluoride) 570
Formed: C-F in C=Cc1cc2ccc(F)cc2o1 528, C-H in FC(F)F (fluoroform) 446
ΔH = 1034 - 974 = 60 kJ/mol